## Calculated conformers (gas phase, atoms numbered as in the SMILES, hydrogens last, ±0.1 kcal/mol)

### CO[C@H]1C[C@@](C)(Cl)c2nc([C@@H](C)CCl)c(C=O)cc21

conformer	shape	relative energy (kcal/mol)
1	C1-O2-C3-C4 178°; N9-C10-C11-C12 -51°; C10-C11-C13-Cl14 66°; C10-C15-C16-O17 -176°	0.00
2	C1-O2-C3-C4 72°; N9-C10-C11-C12 -52°; C10-C11-C13-Cl14 66°; C10-C15-C16-O17 -173°	0.18
3	C1-O2-C3-C4 177°; N9-C10-C11-C12 -92°; C10-C11-C13-Cl14 170°; C10-C15-C16-O17 -179°	0.55
4	C1-O2-C3-C4 -63°; N9-C10-C11-C12 -52°; C10-C11-C13-Cl14 65°; C10-C15-C16-O17 -175°	0.56
5	C1-O2-C3-C4 76°; N9-C10-C11-C12 -93°; C10-C11-C13-Cl14 170°; C10-C15-C16-O17 -8°	0.89

### CO[C@H]1C[C@H](C)[C@](C)(NN)CN1C=O

conformer	shape	relative energy (kcal/mol)
1	C1-O2-C3-C4 174°; C5-C7-N9-N10 -171°; C7-N9-N10-H29 44°; C11-N12-C13-O14 1°	0.00
2	C1-O2-C3-C4 173°; C5-C7-N9-N10 -173°; C7-N9-N10-H29 98°; C11-N12-C13-O14 177°	0.23
3	C1-O2-C3-C4 174°; C5-C7-N9-N10 85°; C7-N9-N10-H29 -152°; C11-N12-C13-O14 4°	1.23
4	C1-O2-C3-C4 76°; C5-C7-N9-N10 -176°; C7-N9-N10-H29 -152°; C11-N12-C13-O14 1°; hydrogen bond N10-H···O14 2.23 Å	1.31

### CO[C@H]1C[C@@H](C)[C@@](C)(NN)CN1C=O

conformer	shape	relative energy (kcal/mol)
1	C1-O2-C3-C4 171°; C5-C7-N9-N10 -175°; C7-N9-N10-H29 90°; C11-N12-C13-O14 179°	0.00
2	C1-O2-C3-C4 173°; C5-C7-N9-N10 -57°; C7-N9-N10-H29 92°; C11-N12-C13-O14 -1°	0.07
3	C1-O2-C3-C4 170°; C5-C7-N9-N10 -65°; C7-N9-N10-H29 -33°; C11-N12-C13-O14 179°	0.81
4	C1-O2-C3-C4 170°; C5-C7-N9-N10 -179°; C7-N9-N10-H29 86°; C11-N12-C13-O14 178°	1.31
5	C1-O2-C3-C4 172°; C5-C7-N9-N10 76°; C7-N9-N10-H29 -93°; C11-N12-C13-O14 178°	2.47